Weakest bonds (calculated, gas phase, 298.15 K, ±2 kJ/mol):

molecule: weakest bond; bond dissociation enthalpy (kJ/mol)
C=C(C)CC(=O)OO[N+](=O)[O-]: N-O; 119.6
CC(C)COC(=O)CC(=O)OO: O-O; 193.0